Acidities, calculated (gas phase, 298.15 K, machine-learned potential, ±2 kJ/mol):

COC(=O)CN(C=O)Cc1ccc(N)cc1:

{"ion_formed": "COC(=O)CN(C=O)Cc1ccc([NH-])cc1", "atom": "N", "deprotonation_enthalpy_kj_per_mol": 1492}
{"ion_formed": "COC(=O)[CH-]N(C=O)Cc1ccc(N)cc1", "atom": "C", "deprotonation_enthalpy_kj_per_mol": 1494}

COCCN(C=O)CCN:

{"ion_formed": "COCCN(C=O)CC[NH-]", "atom": "N", "deprotonation_enthalpy_kj_per_mol": 1612}

COCCN(C=O)CNC(C)=O:

{"ion_formed": "COCCN(C=O)C[N-]C(C)=O", "atom": "N", "deprotonation_enthalpy_kj_per_mol": 1465}
{"ion_formed": "[CH2-]C(=O)NCN(C=O)CCOC", "atom": "C", "deprotonation_enthalpy_kj_per_mol": 1542}

COc1ccc(CN(C=O)CC(C)=O)cc1:

{"ion_formed": "COc1ccc(CN(C=O)[CH-]C(C)=O)cc1", "atom": "C", "deprotonation_enthalpy_kj_per_mol": 1462}
{"ion_formed": "[CH2-]C(=O)CN(C=O)Cc1ccc(OC)cc1", "atom": "C", "deprotonation_enthalpy_kj_per_mol": 1485}